**Geometry and vibrations, calculated (isolated molecules, Å, at the energy minimum)**

CS(=O)(=O)c1ccc(-c2ccc(N)cc2)cc1, C13H13NO2S:

Frequencies (harmonic, cm-1): 32, 38, 69, 74, 112, 160, 194, 206, 222, 265, 291, 314, 349, 378, 394, 412, 414, 419, 452, 494, 528, 540, 566, 600, 632, 638, 653, 728, 743, 755, 792, 830, 836, 846, 860, 869, 958, 974, 975, 975, 984, 998, 1020, 1036, 1046, 1091, 1121, 1127, 1148, 1189, 1198, 1209, 1293, 1313, 1319, 1324, 1334, 1351, 1360, 1377, 1424, 1460, 1463, 1470, 1526, 1567, 1606, 1630, 1646, 1657, 1674, 3059, 3165, 3172, 3172, 3175, 3187, 3189, 3191, 3193, 3207, 3208, 3572, 3676
Zero-point energy: 148.3 kcal/mol
Entropy at 298.15 K (vibrations below 60 cm^-1 counted as 60): 516.2 J/(mol K)
Rotational constants (GHz): 1.768, 0.155, 0.149

30
CS(=O)(=O)c1ccc(-c2ccc(N)cc2)cc1 C13H13NO2S
O -4.0135 3.1842 0.5348
C -0.5870 2.1463 -0.8398
H -1.4458 -0.9681 1.2813
H -0.9423 4.7383 1.1643
H 1.0544 0.9980 -1.5873
H 2.7310 -5.6048 -0.7251
C -0.0857 -0.1253 -0.1531
S -2.7053 3.5846 0.1063
C 0.2102 1.0130 -0.9121
O -2.5294 4.3449 -1.0961
H -2.0182 3.9108 2.3382
C -2.0197 1.0231 0.7551
H -0.3780 3.0162 -1.4462
N 3.1940 -4.7672 -0.4157
C 2.9517 -2.3553 -0.4542
H -2.5592 5.4092 1.5264
H 4.0250 -2.2502 -0.5461
H 0.5464 -4.7236 -0.2130
C -1.9690 4.5006 1.4273
H -2.8982 1.0380 1.3845
C 2.3873 -3.6315 -0.3967
C 2.1506 -1.2266 -0.3782
H 4.0810 -4.6438 -0.8736
C 0.7646 -1.3283 -0.2345
H -0.8627 -2.7231 -0.0879
C -1.2117 -0.1019 0.6782
C 0.2096 -2.6091 -0.1732
C -1.6974 2.1445 -0.0022
H 2.6149 -0.2499 -0.4066
C 1.0024 -3.7430 -0.2547

CS(=O)(=O)c1ccc(CCl)cc1, C8H9ClO2S:

Frequencies (harmonic, cm-1): 22, 40, 53, 129, 159, 211, 217, 302, 306, 337, 358, 408, 433, 486, 534, 549, 641, 653, 713, 750, 784, 839, 857, 866, 926, 975, 975, 983, 995, 1039, 1119, 1122, 1170, 1190, 1201, 1241, 1301, 1327, 1340, 1352, 1381, 1440, 1459, 1462, 1498, 1535, 1624, 1652, 3060, 3100, 3164, 3166, 3176, 3185, 3186, 3210, 3211
Zero-point energy: 99.2 kcal/mol
Entropy at 298.15 K (vibrations below 60 cm^-1 counted as 60): 453.6 J/(mol K)
Rotational constants (GHz): 2.044, 0.310, 0.303

21
CS(=O)(=O)c1ccc(CCl)cc1 C8H9ClO2S
H -3.6563 2.2621 -0.2760
C 1.6015 0.2006 0.7443
C 1.7776 -0.8793 -0.1196
C 0.3276 0.6706 1.0320
H -1.9116 2.6394 -0.3702
H 2.4648 0.6695 1.1973
C -0.7693 0.0506 0.4434
S -2.3929 0.6476 0.7957
O -3.3164 -0.4249 0.5717
Cl 3.8179 -0.5329 -1.8731
H 0.8030 -2.3354 -1.3582
C 0.6653 -1.4924 -0.6946
O -2.3499 1.3292 2.0554
H 3.1527 -2.4329 -0.6710
H -2.6198 1.3789 -1.4341
H -1.4872 -1.5125 -0.8329
C -2.6625 1.8598 -0.4611
C -0.6140 -1.0323 -0.4154
C 3.1524 -1.3740 -0.4335
H 3.8441 -1.1813 0.3802
H 0.1728 1.4897 1.7196